## Computed geometry (isolated molecules, Å, at the energy minimum)

### O=C[C@@]1(CNc2ccc3nsnc3c2)C[C@@H](B(O)O)OCN1, C12H15BN4O4S

Rotational constants (GHz): 0.510, 0.104, 0.094

37
O=C[C@@]1(CNc2ccc3nsnc3c2)C[C@@H](B(O)O)OCN1 C12H15BN4O4S
C 1.5894 0.0961 0.0133
C -1.9150 -2.7868 -1.4846
H -1.2183 -2.9411 -2.2986
O 1.7184 2.7907 -0.9264
B 2.0570 3.8269 1.2473
H 2.3800 4.6167 2.9865
N 1.6334 0.4420 -1.4013
H -3.4386 -4.0225 -2.3298
H -2.0459 -1.0793 1.5016
H 0.2215 -0.7297 1.4366
C 1.4626 2.5840 0.4658
C -3.5983 -2.3370 0.6748
O 3.4162 -1.3677 -0.5279
H 1.3377 1.9862 -2.7380
C 1.1325 1.7535 -1.6974
N -4.5299 -2.2268 1.6344
H 2.4050 -1.5952 1.1998
C 2.5393 -1.0645 0.2409
N -0.2169 -1.4198 -0.4799
C 0.1872 -0.3596 0.4082
O 2.6164 4.8603 0.5739
H 0.1302 -1.2740 -1.4179
C 2.0712 1.2548 0.9119
O 1.9972 3.8240 2.6039
C -2.3265 -1.7103 0.6728
H 2.5778 0.3098 -1.7432
H 0.0506 1.7682 -1.5280
H 0.3738 2.5512 0.6188
N -5.2386 -3.6858 -0.2616
C -3.1331 -3.3905 -1.5096
C -1.4950 -1.9411 -0.3973
H 3.1585 1.3271 0.8309
H 2.5844 4.6884 -0.3725
S -5.7833 -3.1234 1.1488
C -4.0101 -3.1746 -0.4111
H -0.5168 0.4817 0.3961
H 1.8257 1.0680 1.9589

### O=C[C@@]1(CNc2ccc3nsnc3c2)C[C@H](B(O)O)OCN1, C12H15BN4O4S

Rotational constants (GHz): 0.669, 0.091, 0.085

37
O=C[C@@]1(CNc2ccc3nsnc3c2)C[C@H](B(O)O)OCN1 C12H15BN4O4S
N -0.0138 0.3593 1.8748
H -0.6094 -0.2559 -1.3836
H -1.2864 -0.1846 3.4097
H -5.2985 3.2133 0.8504
H -3.1722 0.4567 2.2091
C -2.6690 1.3727 1.8625
N 3.0717 -0.5404 -4.7143
H 3.0241 -2.6147 0.0445
C 3.0428 -2.1759 -0.9449
N 0.9947 -1.0789 -0.3422
H -2.7203 0.7250 -0.1927
C 0.0160 -0.0349 -0.5144
H -0.0745 1.0599 3.8200
B -3.7327 2.5419 1.7717
O -4.6987 2.4649 0.8198
N 4.9145 -2.0989 -4.0820
C -0.7621 0.7037 3.0588
C 2.9595 -1.0123 -3.4631
H 1.1476 -0.0115 -2.8368
O -3.6737 3.5945 2.6222
S 4.4117 -1.2037 -5.3264
C 4.0455 -2.4889 -1.8081
H 0.4751 0.9489 -0.6893
C -0.8622 0.0380 0.7279
H -2.0551 -1.6610 -0.0169
H -2.9224 3.4913 3.2153
H 4.8424 -3.1636 -1.5341
C 1.9733 -1.2781 -1.2984
H -1.5353 1.9889 0.1347
H 0.5649 1.1537 1.6224
C -1.9810 1.0729 0.5321
C 1.9299 -0.6934 -2.5416
C 4.0199 -1.9053 -3.1049
O -1.6988 1.7525 2.8447
O -1.4631 -2.0214 1.8723
C -1.5033 -1.3341 0.8854
H 1.2990 -1.1808 0.6154

### O=C[C@@]1(CO)CCC[C@@H](F)C1, C8H13FO2

Rotational constants (GHz): 1.785, 0.750, 0.669

24
O=C[C@@]1(CO)CCC[C@@H](F)C1 C8H13FO2
H 1.4711 -2.4475 0.1743
H 2.3140 -0.5612 -1.2147
C 1.1065 -1.4356 0.3479
H -0.0687 2.2192 -0.4331
O -3.0879 0.5291 -0.8399
C 2.1320 -0.4200 -0.1462
H -1.6561 1.4799 1.2714
C -0.7832 0.1788 -0.1954
H -3.0245 -0.3038 1.1394
C -1.2695 0.4571 1.2286
C -0.2334 -1.2490 -0.3556
O -2.2385 -0.4692 1.6690
H 0.9741 -1.3353 1.4274
H -0.1034 -1.4571 -1.4231
C 0.2802 1.2032 -0.6267
H 3.0846 -0.5357 0.3695
H -1.6718 0.1986 -2.2248
F 2.5228 1.8964 -0.4615
H 1.5380 1.2029 1.1303
H -0.9692 -1.9535 0.0302
H -0.4410 0.3876 1.9307
C 1.6112 0.9818 0.0635
C -1.9407 0.3166 -1.1576
H 0.4535 1.1164 -1.7037

### O=CC1(CSc2cnc3n[nH]nc3n2)CCCCC1, C12H15N5OS

Rotational constants (GHz): 0.788, 0.198, 0.178

34
O=CC1(CSc2cnc3n[nH]nc3n2)CCCCC1 C12H15N5OS
C -3.8002 0.9864 -0.1043
C 3.2680 -0.7905 -0.1610
C 1.2366 0.2204 -2.0327
C 3.6705 -0.1501 -1.4842
H 3.7772 -0.9323 -2.2425
H 3.2363 -0.0203 0.6162
N -2.5634 0.0352 3.5236
H 0.4927 0.9727 -2.2932
H -3.6021 0.7910 5.0938
S -1.9112 -0.3463 -1.5018
H -0.3026 -2.0261 -1.7176
H -0.7646 -1.8020 -0.0219
C 0.8184 -0.4748 -0.7375
H 1.2398 -0.5312 -2.8296
H 1.9569 -2.2771 -0.9980
N -2.1343 -0.2544 1.1641
H 0.5742 0.1013 1.3957
O 0.3964 1.7106 0.2033
C 2.6199 0.8579 -1.9358
H 4.6427 0.3344 -1.3884
H 4.0104 -1.5242 0.1551
N -3.5316 0.7405 4.0922
C 0.5814 0.5309 0.3779
C -3.9541 1.0640 2.1027
N -4.3980 1.3805 3.3289
C -2.6312 0.1358 0.0189
H -4.1383 1.2529 -1.0986
C -0.4760 -1.2852 -0.9364
H 2.8907 1.2811 -2.9035
N -4.4710 1.4557 0.9107
C 1.9012 -1.4588 -0.2738
H 1.6062 -1.8999 0.6821
C -2.8234 0.2349 2.2231
H 2.5826 1.6872 -1.2271